**Computed geometry (isolated molecules, Å, at the energy minimum)**

23
C11H10N2
C 0.7439 -1.8386 1.4332
N -0.0786 -2.2131 0.3940
N 1.1691 1.4291 2.8332
C 0.3032 -0.0083 0.2103
C -2.6995 0.6018 -4.2730
C -0.5914 1.3852 -1.5203
C -0.3630 -1.1078 -0.3710
C 1.0111 -0.4994 1.3596
C -2.0358 0.4479 -3.2756
H -1.6471 -1.8379 -1.9598
H 0.6553 2.1149 0.0671
C 1.8904 0.2820 2.2757
H 2.7413 0.6780 1.7171
C -1.2483 0.2713 -2.0940
H 1.7654 1.9416 3.4693
H 1.0886 -2.5655 2.1491
C -1.1408 -0.9907 -1.5191
H 0.3726 1.1061 3.3669
H -0.4178 -3.1404 0.2270
C 0.1744 1.2567 -0.3796
H -0.7066 2.3491 -1.9941
H -3.2815 0.7364 -5.1500
H 2.2950 -0.3982 3.0341

Structure: C#Cc1ccc2c(CN)c[nH]c2c1

18
C4H8N4OS
H -0.2451 2.1469 -0.8861
C 0.3285 0.6792 2.2796
H -0.9093 2.0086 1.6861
H -1.0789 -0.6404 1.3452
H 1.2869 1.1442 2.0260
H 1.1744 -3.1885 -2.5600
C -0.0588 -0.2798 1.1712
N -0.7565 1.5049 -0.2922
N 0.7361 -1.6886 -1.1554
H -1.5942 1.2574 -0.8153
H 0.6142 -1.1330 1.1649
S 0.0581 -1.2115 -3.5315
H 0.4620 0.1111 3.1991
C 0.7563 -2.2164 -2.3481
O -0.6596 1.6522 2.5475
C 0.1379 -0.4558 -1.2562
N -0.2980 -0.0372 -2.4304
N 0.0459 0.3465 -0.1445

Structure: NN(CCO)c1ncsn1

20
C7H7F5O
C 1.9188 1.5579 -0.5742
H -1.6373 1.0562 0.7682
C -1.3759 0.3015 0.0219
H -2.2130 0.2079 -0.6660
H 2.6636 2.0793 0.0021
C 0.7109 1.3363 -0.0562
C -1.1024 -1.0165 0.6907
O -0.2742 0.7425 -0.7553
H 0.7198 -1.4674 -0.2636
C -0.0349 -1.7721 0.4462
H -1.9304 -2.4500 2.0878
F -3.3629 -1.4618 1.1135
H 0.4652 1.6497 0.9523
F 1.5840 1.6840 -2.9074
F -2.1864 -0.5771 2.7206
H 0.0984 -2.7150 0.9577
C -2.1252 -1.4595 1.6824
F 3.5922 1.4100 -2.1789
C 2.3091 1.1109 -1.9400
F 2.1807 -0.2168 -2.1017

Structure: C=C(CO/C=C\C(F)(F)F)C(F)F

43
C14H26N2O
H 1.4883 2.6991 0.5254
N 2.9367 1.8131 -0.6641
C 0.2952 -1.7127 -0.4964
H 0.8390 -1.6773 -3.2570
H 0.5681 -2.0672 0.5046
H -1.2612 0.5882 -1.2152
C 0.2645 -2.5504 -2.9260
H -3.5581 0.2966 -0.5578
C 0.5770 -2.8588 -1.4693
H -0.8633 2.6470 1.7459
H 0.8844 2.2604 -1.0708
C -1.1557 2.0983 0.8503
C 0.8213 0.4491 2.7474
N -1.1475 -1.3607 -0.5291
H -3.1048 1.8329 1.8170
H -0.8936 2.7144 -0.0088
H -1.6465 -1.9262 0.1462
H 2.1825 -0.7777 -0.8560
H 1.0786 -0.1194 3.6401
C 1.0084 0.6148 0.3105
H 3.0099 1.2573 -1.5059
H -3.2048 2.5220 0.2139
H -0.5844 -1.0307 2.0621
C -1.4076 0.0490 -0.2709
H 2.0633 -0.8363 1.5505
C 1.5378 1.9339 -0.2521
H -1.3766 0.3870 2.7423
C -2.8087 0.3648 0.2283
H -1.4507 -1.9263 -2.3445
H 1.6308 -3.1369 -1.3804
H 0.8494 -0.0576 -1.7486
H 0.5754 -3.3895 -3.5489
H -0.0127 -3.7290 -1.1692
C -0.5240 0.0579 2.1472
O -1.1175 -2.3492 -3.1527
H -3.0839 -0.3499 1.0078
H 0.8060 1.5060 3.0243
H 3.3092 2.7244 -0.8925
C -2.6741 1.7886 0.8183
C -0.4898 0.7168 0.7549
C 1.7881 0.2202 1.5891
C 1.1369 -0.4719 -0.7771
H 2.7146 0.7855 1.6673

Structure: NC[C@@]12CCC[C@@]13CCC[C@@H]3N[C@@H](CCO)C2

43
C14H26N2O
H -2.2503 2.5188 -1.5837
C -1.5938 -0.7071 -1.9438
H -0.6137 2.2533 -2.1770
H 1.4045 0.7335 -1.3489
O 2.3423 2.8825 0.9499
H 1.6503 -1.9867 -2.5114
H -2.0028 0.7829 0.0780
C 0.9516 1.7191 2.5986
H 2.6250 -1.2421 -1.2678
C 2.3494 2.0691 2.1088
H -1.6228 -3.1208 2.4640
C -1.0814 1.0435 -0.4715
H 2.8705 2.6306 2.8840
C 1.5979 -1.4294 -1.5775
H 1.4964 -2.7266 0.1984
H -3.0579 0.6596 -2.8254
H 2.9256 1.1545 1.9332
H -0.5868 2.6276 0.6975
H -2.4565 -1.0928 -1.3999
C 0.7411 -0.3838 1.1875
H 1.6337 2.5400 0.3840
H -1.2665 -1.4829 -2.6367
C -0.4884 -0.2712 -0.9732
C 0.0939 0.9323 1.6086
C -0.0873 -1.2112 0.1827
H 0.2154 -3.0011 -0.9802
H -0.8576 0.6981 2.1112
H 0.9148 -0.9934 2.0748
H -1.9489 -1.1506 1.2823
H 1.7136 -0.1655 0.7427
C -1.2689 -1.8961 0.8657
H 1.0391 1.1328 3.5167
C -1.4876 1.7593 -1.7511
H -1.8286 -2.4538 0.1074
C -1.9825 0.6092 -2.6651
N -0.1680 1.7495 0.4085
H 0.4299 2.6450 2.8580
H -0.3132 -3.5441 1.6106
C 0.8319 -0.0996 -1.7541
C 0.8291 -2.2293 -0.5073
N -0.8228 -2.7476 1.9715
H -1.5144 0.6720 -3.6457
H 0.6449 0.1226 -2.8043

Structure: NC[C@@]12CCC[C@@]13CCC[C@@H]3N[C@H](CCO)C2

43
C14H26N2O
H 3.6284 0.5483 -0.6942
H 2.1257 -2.1920 2.0248
C -0.8646 -2.1841 0.1541
H 0.3785 1.7337 1.1203
C -1.0128 0.1912 0.5172
C 0.3327 -1.2050 2.1273
C -1.8553 2.0418 -0.8077
C -2.3689 -0.4047 0.9491
C -2.2890 -1.9226 0.6701
C 1.2562 -0.7812 -0.1487
H 2.8455 -0.9286 -2.4828
N 1.1763 -2.3873 2.3134
H -0.8609 -2.2138 -0.9356
H -2.9246 1.9143 -0.9712
H -2.4743 -2.4855 1.5842
C -0.0307 -0.9957 0.6506
H -2.5340 -0.2142 2.0107
H 1.8735 -0.0458 0.3762
C -1.1260 0.6995 -0.9326
H 4.1308 1.1521 -2.2647
C 1.0184 -0.2824 -1.5659
C -1.5702 2.5471 0.6258
H -2.5037 2.6366 1.1809
H 0.1043 1.3272 -2.4160
H -3.1972 0.0648 0.4178
H 0.8009 -0.2889 2.5030
H 2.0606 0.4097 -3.3073
H -0.5799 -1.3598 2.7058
C 2.3155 0.0134 -2.3201
H -1.0996 3.5281 0.6306
C -0.6720 1.4807 1.2708
O 2.6799 2.2533 -1.3878
H -3.0394 -2.2427 -0.0508
H 0.4809 -1.0608 -2.1276
N 0.2078 0.9365 -1.4855
H 1.2222 -2.6289 3.2934
C 3.2612 0.9856 -1.6289
H -1.4967 2.7356 -1.5683
H 1.8218 -1.7162 -0.1894
H -0.8441 1.3904 2.3429
H -0.4481 -3.1239 0.5116
H -1.6855 -0.0141 -1.5540
H 1.7567 2.0883 -1.1417

Structure: NC[C@@]12CCC[C@@]13CCC[C@H]3N[C@@H](CCO)C2